Calculated positions (Å) and forces (eV/Å, ±0.009), one bond to hydrogen stretched or pressed. Atoms in the order of the SMILES, hydrogens last

molecule	bond	relaxed length (Å)	length (Å)	force on H, away from its neighbour (eV/Å)	energy above the relaxed shape (eV)
C=C(C)C(=O)CCC(=O)OC(C)=O	C6–H20	1.090	1.417	-4.483	0.992

C=C(C)C(=O)CCC(=O)OC(C)=O:

atom	x (Å)	y (Å)	z (Å)	Fx (eV/Å)	Fy (eV/Å)	Fz (eV/Å)
C1	1.282	2.843	0.619	0.012	0.048	0.016
C2	0.116	2.238	0.367	0.011	0.014	-0.028
C3	-1.200	2.748	0.867	0.019	-0.006	-0.006
C4	0.062	0.984	-0.433	0.218	-0.040	0.299
O5	-1.007	0.433	-0.624	0.029	-0.045	-0.055
C6	1.336	0.386	-0.995	2.156	-0.843	2.692
C7	1.052	-0.851	-1.828	0.208	-0.035	0.282
C8	0.306	-1.937	-1.101	0.004	-0.026	0.062
O9	-0.404	-2.749	-1.618	-0.010	-0.002	-0.027
O10	0.625	-1.945	0.229	-0.041	-0.057	-0.004
C11	-0.164	-2.619	1.164	0.008	0.005	-0.017
C12	-1.638	-2.656	0.905	-0.016	-0.017	-0.006
O13	0.383	-3.036	2.137	0.000	-0.003	-0.003
H14	1.320	3.747	1.212	-0.015	0.003	-0.014
H15	2.222	2.456	0.254	-0.014	-0.015	0.010
H16	-1.690	1.997	1.484	-0.011	0.001	0.004
H17	-1.870	2.956	0.034	-0.015	-0.001	-0.001
H18	-1.063	3.655	1.449	0.004	0.001	-0.002
H19	1.846	1.135	-1.603	0.186	-0.064	0.214
H20	2.200	0.076	0.085	-2.728	0.999	-3.414
H21	0.462	-0.614	-2.710	-0.014	0.064	0.003
H22	1.993	-1.285	-2.169	-0.001	-0.003	-0.015
H23	-1.969	-1.749	0.406	-0.003	0.012	0.003
H24	-1.866	-3.497	0.255	0.005	0.012	0.015
H25	-2.137	-2.784	1.861	0.007	0.001	-0.011